**Computed isomers (isolated molecules, 298.15 K)**

C7H6N2O2 (±0.2 kcal/mol)

isomer: enthalpy above the lowest of these (kcal/mol)
N#CCC(=O)/C=C(\O)CC#N: 0.0
N#CCC(=O)/C=C(/O)CC#N: 8.4

C13H19NO (±0.2 kcal/mol)

CN(/C=C/Cc1ccccc1)CCCO: 0.0
CN(/C=C\Cc1ccccc1)CCCO: 3.3

C13H16 (±0.6 kcal/mol)

C=CC/C=C/CCc1ccccc1: 0.0
C#Cc1cc(C)cc(C(C)(C)C)c1: 4.7
C(=C/C1CC1)/CCc1ccccc1: 5.6
CC(C)CC#CCc1ccccc1: 8.4
C#CCc1cccc(C(C)(C)C)c1: 9.3
CC(C)[C@@H]1C=C1Cc1ccccc1: 26.5

C12H15NO2 (±0.7 kcal/mol)

N#CCC[C@@H](O)[C@H](O)Cc1ccccc1: 0.0
N#CC[C@@H](O)[C@H](O)CCc1ccccc1: 1.5

C2H5O2P (±0.2 kcal/mol)

O=C(O)CP: 0.0
C[P@@H]C(=O)O: 0.2
O=CC[P@@H]O: 5.4

C7H4BrN5O (±0.6 kcal/mol)

O=C(c1ccncc1)n1nnnc1Br: 0.0
O/N=C\c1ncnc2cc(Br)nnc12: 20.9

C5H6ClNO3 (±0.2 kcal/mol)

O=C[C@@H](/C=C\[N+](=O)[O-])CCl: 0.0
O=C[C@@H](/C=C/[N+](=O)[O-])CCl: 0.0

C10H18FNO3S3 (±0.3 kcal/mol)

NS(=O)(=O)[C@@H]1CS[C@@H]2CSC[C@@](F)(CCO)[C@@H]2C1: 0.0
NS(=O)(=O)[C@@H]1CS[C@@H]2CSC[C@@](F)(CCO)[C@H]2C1: 2.4
NS(=O)(=O)[C@@H]1CS[C@@H]2CSC[C@](F)(CCO)[C@H]2C1: 3.4
NS(=O)(=O)[C@@H]1CS[C@H]2CSC[C@@](F)(CCO)[C@H]2C1: 3.7